# Calculated vibrations (gas phase, harmonic)

## C1C[C@H]2CC[C@H]3C[C@@H]3[C@H]2C1, C10H16

Frequencies (harmonic, cm-1): 93, 177, 206, 292, 305, 348, 402, 438, 469, 498, 563, 609, 745, 773, 834, 851, 860, 893, 913, 924, 940, 944, 960, 1012, 1026, 1038, 1049, 1077, 1088, 1106, 1126, 1158, 1182, 1198, 1210, 1233, 1248, 1251, 1276, 1290, 1302, 1310, 1322, 1338, 1344, 1350, 1359, 1370, 1423, 1460, 1486, 1491, 1495, 1503, 1509, 1512, 3021, 3025, 3027, 3032, 3036, 3042, 3044, 3071, 3089, 3094, 3097, 3100, 3103, 3114, 3129, 3219
Zero-point energy: 631 kJ/mol
Entropy at 298.15 K (vibrations below 60 cm^-1 counted as 60): 372.9 J/(mol K)
Rotational constants (GHz): 2.444, 1.140, 0.854

## C1C[C@H]2CC[C@H]3C[C@@H]3[C@@H]2C1, C10H16

Frequencies (harmonic, cm-1): 119, 147, 202, 212, 307, 339, 403, 431, 457, 523, 596, 630, 760, 766, 799, 846, 857, 882, 891, 914, 925, 950, 974, 986, 1008, 1071, 1078, 1084, 1096, 1124, 1149, 1171, 1184, 1191, 1208, 1239, 1247, 1265, 1274, 1288, 1306, 1319, 1323, 1328, 1334, 1361, 1404, 1422, 1431, 1459, 1485, 1493, 1503, 1506, 1509, 1521, 2986, 3000, 3028, 3040, 3042, 3043, 3065, 3076, 3089, 3090, 3095, 3101, 3116, 3127, 3130, 3220
Zero-point energy: 631 kJ/mol
Entropy at 298.15 K (vibrations below 60 cm^-1 counted as 60): 374.7 J/(mol K)
Rotational constants (GHz): 2.339, 1.168, 0.863

## O=[N+]([O-])c1cc(/C=C\[C@H]2CCCCCN2)ncn1, C12H16N4O2

Frequencies (harmonic, cm-1): 17, 35, 42, 51, 98, 126, 164, 190, 196, 241, 260, 290, 312, 328, 378, 399, 411, 437, 470, 505, 519, 533, 600, 605, 678, 704, 733, 744, 792, 796, 816, 830, 850, 864, 881, 901, 947, 961, 983, 997, 999, 1006, 1008, 1045, 1058, 1077, 1125, 1136, 1146, 1172, 1201, 1216, 1222, 1245, 1269, 1274, 1293, 1310, 1334, 1346, 1361, 1369, 1370, 1383, 1389, 1393, 1406, 1413, 1443, 1481, 1490, 1494, 1495, 1498, 1510, 1515, 1582, 1610, 1649, 1689, 3000, 3009, 3017, 3022, 3033, 3039, 3063, 3070, 3074, 3075, 3084, 3142, 3186, 3187, 3203, 3522
Zero-point energy: 738 kJ/mol
Entropy at 298.15 K (vibrations below 60 cm^-1 counted as 60): 528.5 J/(mol K)
Rotational constants (GHz): 0.751, 0.236, 0.188

## c1csc(CCC[C@H]2CCC[C@H]3OCC[C@H]23)n1, C14H21NOS

Frequencies (harmonic, cm-1): 19, 24, 34, 74, 80, 104, 139, 177, 197, 233, 277, 306, 330, 337, 383, 407, 427, 462, 509, 521, 542, 580, 612, 622, 687, 708, 728, 759, 780, 822, 852, 859, 873, 890, 896, 906, 908, 924, 954, 982, 1004, 1009, 1016, 1052, 1072, 1076, 1093, 1099, 1119, 1138, 1144, 1155, 1173, 1192, 1197, 1206, 1224, 1234, 1247, 1254, 1276, 1280, 1298, 1314, 1340, 1344, 1346, 1348, 1368, 1373, 1378, 1380, 1387, 1391, 1404, 1421, 1428, 1473, 1486, 1489, 1492, 1494, 1499, 1502, 1506, 1534, 1546, 2924, 2988, 3000, 3010, 3019, 3022, 3035, 3039, 3045, 3049, 3051, 3063, 3069, 3081, 3090, 3090, 3095, 3102, 3117, 3229, 3266
Zero-point energy: 874 kJ/mol
Entropy at 298.15 K (vibrations below 60 cm^-1 counted as 60): 528.9 J/(mol K)
Rotational constants (GHz): 0.699, 0.261, 0.221

## c1csc(CCC[C@H]2CCC[C@@H]3OCC[C@H]23)n1, C14H21NOS

Frequencies (harmonic, cm-1): 6, 17, 27, 72, 80, 112, 154, 178, 203, 225, 248, 299, 312, 342, 381, 394, 469, 478, 505, 521, 578, 619, 623, 650, 699, 722, 728, 774, 790, 798, 838, 862, 875, 890, 898, 902, 907, 928, 956, 987, 1001, 1018, 1023, 1042, 1064, 1067, 1081, 1087, 1097, 1111, 1115, 1160, 1166, 1181, 1204, 1206, 1224, 1232, 1242, 1254, 1288, 1291, 1304, 1316, 1327, 1343, 1346, 1350, 1359, 1369, 1383, 1386, 1388, 1392, 1396, 1406, 1421, 1473, 1484, 1488, 1492, 1495, 1501, 1504, 1513, 1538, 1545, 3000, 3014, 3026, 3026, 3029, 3031, 3038, 3044, 3049, 3059, 3063, 3064, 3070, 3080, 3084, 3090, 3091, 3102, 3116, 3229, 3267
Zero-point energy: 875 kJ/mol
Entropy at 298.15 K (vibrations below 60 cm^-1 counted as 60): 527.7 J/(mol K)
Rotational constants (GHz): 0.694, 0.247, 0.229

## CC(C)(C)[C@H]1O[C@H]1c1ccc(Cl)cc1, C12H15ClO

Frequencies (harmonic, cm-1): 37, 46, 60, 133, 140, 207, 232, 246, 273, 288, 297, 314, 337, 353, 393, 397, 416, 482, 494, 534, 601, 642, 656, 721, 754, 804, 845, 850, 875, 912, 950, 958, 964, 968, 982, 989, 1036, 1048, 1056, 1110, 1118, 1123, 1152, 1192, 1227, 1244, 1262, 1277, 1308, 1324, 1344, 1399, 1401, 1406, 1426, 1433, 1478, 1487, 1492, 1494, 1510, 1513, 1529, 1537, 1619, 1650, 3024, 3028, 3040, 3081, 3100, 3101, 3106, 3107, 3111, 3115, 3135, 3175, 3200, 3212, 3214
Zero-point energy: 635 kJ/mol
Entropy at 298.15 K (vibrations below 60 cm^-1 counted as 60): 485.9 J/(mol K)
Rotational constants (GHz): 1.378, 0.298, 0.288